## Bond dissociation enthalpy by substituent, computed (isolated molecules, 298.15 K, ±0.5 kcal/mol)

substituent  molecule              product                       bond dissociation enthalpy (kcal/mol)
acetyl       COc1cccc(C(C)=O)c1    COc1[c]ccc(C(C)=O)c1 + [H]    113.5
acetoxy      COc1cccc(OC(C)=O)c1   COc1[c]ccc(OC(C)=O)c1 + [H]   113.5
methyl       COc1cccc(C)c1         COc1[c]ccc(C)c1 + [H]         112.8
tert-butyl   COc1cccc(C(C)(C)C)c1  COc1[c]ccc(C(C)(C)C)c1 + [H]  112.9
aminomethyl  COc1cccc(CN)c1        COc1[c]ccc(CN)c1 + [H]        113.1

substituent         molecule                 product                          bond dissociation enthalpy (kcal/mol)
methylsulfonyl      COC(=O)CC(O)CS(C)(=O)=O  COC(=O)C[C](O)CS(C)(=O)=O + [H]  91.0
dimethylphosphoryl  COC(=O)CC(O)CP(C)(C)=O   COC(=O)C[C](O)CP(C)(C)=O + [H]   92.2
trifluoromethyl     COC(=O)CC(O)CC(F)(F)F    COC(=O)C[C](O)CC(F)(F)F + [H]    93.3
H                   COC(=O)CC(C)O            COC(=O)C[C](C)O + [H]            93.7
ethyl               CCCC(O)CC(=O)OC          CCC[C](O)CC(=O)OC + [H]          93.9

substituent  molecule             product                       bond dissociation enthalpy (kcal/mol)
cyano        CSCC#CCC#N           [C]#CCSC + [CH2]C#N           114.2
chloro       CSCC#CCCl            [C]#CCSC + [CH2]Cl            120.2
carboxy      CSCC#CCC(=O)O        [C]#CCSC + [CH2]C(=O)O        119.4
nitro        CSCC#CC[N+](=O)[O-]  [C]#CCSC + [CH2][N+](=O)[O-]  121.6
H            CC#CCSC              [CH3] + [C]#CCSC              125.5